**Computed geometry (gas phase, Å, at the energy minimum)**

O=[N+]([O-])C=C=CCO, C4H5NO3

Rotational constants (GHz): 4.984, 1.023, 0.980

13
O=[N+]([O-])C=C=CCO C4H5NO3
H -0.0013 -1.2920 2.5645
H 0.8239 0.2620 2.5477
O -0.1921 0.8341 -3.5203
H 1.7998 -0.4937 0.5611
C 0.4122 -0.5259 1.9094
C -0.7389 -0.1019 -1.5171
H -1.4706 0.6256 1.6030
C -0.7398 -0.0207 -0.2145
H -1.2220 -0.8516 -2.1203
C -0.6957 0.0723 1.0841
O 0.6511 1.7346 -1.7315
N -0.0362 0.9076 -2.3097
O 1.4094 -1.1504 1.1436

COC(=O)[C@@H](O)C(=O)OCC=O, C6H8O6

Rotational constants (GHz): 1.216, 0.861, 0.607

20
COC(=O)[C@@H](O)C(=O)OCC=O C6H8O6
O 1.0216 -1.1644 0.8881
H -0.1200 0.5969 2.2810
H 1.6621 2.4180 1.1610
H 1.9368 -1.7951 -0.8572
C 0.3599 1.0531 1.4181
H 2.8854 -2.0466 0.6269
O -1.6103 0.2771 0.3564
O -0.6516 2.1327 -0.4921
H -2.2618 -0.4393 -2.9015
H -3.2559 -0.4480 -0.5597
H 1.4403 -3.0504 0.3122
C 1.8905 -2.0727 0.1920
O 0.9474 2.2539 1.7879
H -2.8215 1.1992 -1.0606
C -0.6786 1.2513 0.3173
C 1.4087 0.1019 0.8480
C -2.4267 0.2167 -0.7971
C -1.6663 -0.3374 -1.9781
O 2.4465 0.5078 0.3934
O -0.5067 -0.6546 -1.9360